Calculated positions (Å) and forces (eV/Å, ±0.009), distorted molecules. Atoms in the order of the SMILES, hydrogens last

**CC(C)COC(=O)/C=C/CF**

Energy above the relaxed shape: 9.738 eV

24
positions, forces
C -0.467 -3.517 0.130 0.034 -0.648 5.579
C 0.058 -2.070 0.533 -11.400 -3.904 -16.074
C 0.376 -1.938 1.679 10.232 3.838 19.801
C -1.421 -1.079 0.067 10.975 4.134 -0.922
O -0.960 0.272 0.448 0.067 0.261 -5.321
C -0.377 0.900 -0.804 0.532 -6.112 0.882
O 0.006 0.214 -1.798 -2.021 2.591 3.279
C -0.131 2.199 -0.394 3.336 3.670 -6.192
C 0.546 2.945 -1.432 -1.698 -0.923 4.794
C 0.993 4.339 -1.219 1.299 -0.798 3.605
F 0.495 4.964 0.269 1.695 -2.043 -3.208
H -0.750 -3.734 -0.838 -0.472 -0.111 -1.989
H -1.267 -3.979 0.920 1.031 1.735 -1.924
H 0.317 -4.184 0.510 0.436 -0.109 -0.902
H 0.786 -1.866 -0.071 3.807 1.500 -4.307
H 0.887 -0.916 2.080 -1.309 -1.291 -1.608
H 1.424 -2.514 2.023 -2.546 0.433 -0.797
H -0.295 -2.040 2.454 -1.741 -0.995 1.704
H -1.835 -1.255 0.832 -7.453 -3.594 9.152
H -1.329 -1.356 -0.848 -1.062 -1.107 -5.786
H -0.222 2.487 0.575 -0.786 1.053 2.326
H 0.896 2.314 -2.222 -0.021 0.284 -0.860
H 0.528 5.073 -1.702 -2.308 2.494 -2.363
H 2.077 4.519 -1.428 -0.626 -0.359 1.129

Bond to hydrogen, length, relaxed length, force on H away from its neighbour:
C1–H12 1.032 1.090 2.019
C1–H13 1.216 1.092 -2.588
C1–H14 1.097 1.088 0.065
C2–H15 0.968 1.092 5.869
C3–H16 1.211 1.088 -2.174
C3–H17 1.244 1.090 -2.565
C3–H18 1.030 1.092 2.514
C4–H19 0.887 1.089 12.079
C4–H20 0.960 1.088 5.730
C8–H21 1.015 1.079 2.590
C9–H22 1.070 1.085 0.461
C10–H23 0.994 1.091 4.069
C10–H24 1.119 1.092 -0.875

**COP(=O)(OC)O/C=C\SC**

Energy above the relaxed shape: 7.273 eV

22
positions, forces
C 2.269 -0.961 1.046 -1.760 4.589 4.096
O 0.942 -0.888 2.025 16.629 2.579 5.421
P -0.218 -1.151 1.425 -22.014 -2.265 -1.743
O -1.513 -0.903 2.476 5.450 -1.336 -4.577
O -0.093 -2.552 0.755 -1.925 -1.805 -1.237
C -1.312 -3.228 0.190 1.732 0.383 -5.871
O -0.534 -0.289 0.090 0.931 -1.704 0.615
C -1.183 0.840 0.268 -0.119 6.790 -1.345
C -0.801 1.953 -0.474 0.704 -1.050 -2.043
S 0.485 1.789 -1.924 -2.055 -1.546 3.000
C 0.719 3.476 -2.174 -2.977 -0.798 -7.572
H 2.935 -0.429 1.732 0.338 -0.864 -0.152
H 2.506 -1.917 0.799 0.183 -2.417 -0.980
H 1.912 -0.154 0.455 0.233 -0.235 -1.988
H -2.139 -3.278 0.783 -1.481 -0.204 2.463
H -1.878 -2.747 -0.891 2.249 -0.355 3.065
H -0.988 -4.212 -0.293 -0.153 1.282 1.502
H -1.842 1.215 1.064 0.036 -1.861 0.144
H -1.271 2.987 -0.587 0.383 -1.806 0.774
H -0.451 3.949 -2.824 3.657 -0.778 2.431
H 1.162 3.981 -1.425 0.981 2.093 2.333
H 1.428 3.310 -3.101 -1.021 1.306 1.662

Bond to hydrogen, length, relaxed length, force on H away from its neighbour:
C1–H12 1.094 1.083 -0.310
C1–H13 1.015 1.087 2.557
C1–H14 1.062 1.088 0.849
C6–H15 1.019 1.087 2.646
C6–H16 1.312 1.089 -3.627
C6–H17 1.143 1.084 -1.782
C8–H18 1.099 1.080 -0.552
C9–H19 1.141 1.081 -1.870
C11–H20 1.420 1.087 -4.386
C11–H21 1.006 1.087 3.219
C11–H22 1.179 1.087 -2.105

**NC(=O)[C@@H](O)/C=C/[C@@H]1CO1**

Energy above the relaxed shape: 1.405 eV

19
positions, forces
N -1.609 1.613 1.392 1.657 -1.935 -2.282
C -0.671 2.294 0.745 0.507 7.135 0.032
O -0.473 3.606 0.946 -0.563 -5.406 -0.458
C 0.080 1.743 -0.446 -3.177 -5.790 0.947
O 1.024 2.509 -0.915 2.005 2.334 -0.263
C 0.558 0.321 0.009 2.005 0.055 0.357
C 0.183 -0.893 -0.458 -1.638 3.222 -0.956
C 0.717 -2.123 0.039 -3.335 -1.964 -3.654
C 0.479 -3.341 -0.823 1.339 -0.035 -1.327
O -0.349 -3.114 0.233 -0.487 0.131 1.724
H -1.645 0.616 1.222 -0.143 0.247 0.260
H -2.062 2.005 2.137 -1.207 1.127 1.953
H -0.690 1.495 -1.219 0.071 0.338 0.352
H 0.834 3.329 -0.425 0.478 0.644 -0.128
H 1.435 0.335 0.738 -1.223 0.143 -0.796
H -0.659 -0.848 -1.226 1.207 -0.694 0.962
H 1.436 -2.071 0.737 2.439 -0.224 2.383
H 0.012 -3.251 -1.820 0.316 0.334 0.497
H 1.169 -4.197 -0.794 -0.252 0.340 0.398

Bond to hydrogen, length, relaxed length, force on H away from its neighbour:
N1–H11 1.012 1.003 -0.282
N1–H12 0.956 1.003 2.556
C4–H13 1.119 1.096 -0.367
O5–H14 0.974 0.969 0.385
C6–H15 1.141 1.084 -1.447
C7–H16 1.141 1.086 -1.566
C8–H17 1.003 1.085 3.394
C9–H18 1.105 1.082 -0.555
C9–H19 1.100 1.082 -0.412

**C#C/C=C/C=C/S**

Energy above the relaxed shape: 0.173 eV

13
positions, forces
C 0.637 -3.686 0.547 -0.121 -1.863 0.237
C 0.718 -2.531 0.283 0.273 2.242 -0.471
C 0.849 -1.145 0.000 -0.288 1.371 0.252
C -0.182 -0.256 0.089 -0.075 0.130 -0.462
C -0.066 1.194 -0.199 0.515 -1.698 0.552
C -1.115 2.019 -0.125 0.332 -0.722 -0.157
S -1.055 3.701 -0.421 -1.833 0.964 0.218
H 0.565 -4.726 0.691 -0.041 -0.305 0.148
H 1.835 -0.711 -0.211 -0.292 -0.541 -0.016
H -1.188 -0.631 0.324 0.423 0.156 -0.046
H 0.936 1.557 -0.409 -0.119 0.081 -0.068
H -2.085 1.595 0.086 -0.201 0.244 0.081
H 0.200 3.810 -0.696 1.426 -0.062 -0.269

Bond to hydrogen, length, relaxed length, force on H away from its neighbour:
C1–H8 1.052 1.062 0.324
C3–H9 1.098 1.084 -0.473
C4–H10 1.099 1.084 -0.450
C5–H11 1.086 1.084 -0.070
C6–H12 1.079 1.084 0.101
S7–H13 1.289 1.337 1.440